Distorted molecules: computed positions (Å) and forces (meV/Å, ±9); atoms in the order of the SMILES, hydrogens last

CC/C(CO)=N\C:

Energy above the relaxed shape: 221 meV

atom x y z Fx Fy Fz
C1 -0.948 -1.707 -0.388 -124 -677 -2114
C2 -1.185 -0.242 -0.102 79 328 1017
C3 0.105 0.566 -0.148 -1996 -372 -2205
C4 0.271 1.305 -1.438 363 485 -572
O5 1.516 1.954 -1.495 -383 142 -870
N6 1.040 0.657 0.662 1045 -417 1986
C7 0.934 -0.066 1.919 2225 176 951
H8 -0.265 -2.170 0.311 -10 -99 235
H9 -1.908 -2.266 -0.441 674 319 299
H10 -0.489 -1.827 -1.424 -439 141 1245
H11 -1.633 -0.148 0.895 -23 66 -189
H12 -1.906 0.177 -0.809 191 -8 14
H13 -0.531 2.053 -1.516 -2 -116 6
H14 0.156 0.626 -2.311 43 181 523
H15 1.933 1.763 -0.657 275 -157 611
H16 1.208 0.629 2.763 -414 -623 -845
H17 -0.013 -0.524 2.119 -592 -196 70
H18 1.735 -0.867 1.952 -909 823 -160

Bond to hydrogen, length, relaxed length, force on H away from its neighbour:
C1–H8 1.081 1.090 188
C1–H9 1.112 1.088 -756
C1–H10 1.139 1.089 -1324
C2–H11 1.097 1.089 -157
C2–H12 1.093 1.090 -138
C4–H13 1.099 1.096 -78
C4–H14 1.112 1.096 -526
O5–H15 0.955 0.970 687
C7–H16 1.127 1.088 -1118
C7–H17 1.071 1.091 620
C7–H18 1.133 1.090 -1229

CS[C@@H]1N[C@@H]1N:

Energy above the relaxed shape: 1743 meV

atom x y z Fx Fy Fz
C1 -2.158 0.255 -0.665 4796 1038 3397
S2 -0.741 -0.647 -1.356 832 829 170
C3 0.519 0.439 -0.636 1168 -2263 -166
N4 1.850 -0.305 -0.479 -3948 -2034 335
C5 1.066 0.086 0.682 2434 4343 63
N6 0.421 -0.847 1.357 1143 -5166 6350
H7 -2.878 -0.205 -1.127 -4650 -1862 -2281
H8 -1.980 1.279 -0.918 -554 584 -114
H9 -2.157 0.094 0.446 -230 281 -1101
H10 0.557 1.429 -0.958 -86 1405 -613
H11 2.620 0.220 -0.574 3220 2754 -801
H12 1.479 0.969 1.391 -873 -1928 -1907
H13 1.159 -1.523 2.012 -2450 2794 -2137
H14 0.073 -1.558 0.776 -803 -778 -1193

Bond to hydrogen, length, relaxed length, force on H away from its neighbour:
C1–H7 0.971 1.087 5414
C1–H8 1.070 1.088 494
C1–H9 1.123 1.087 -1130
C3–H10 1.042 1.083 1522
N4–H11 0.937 1.014 4271
C5–H12 1.205 1.083 -2833
N6–H13 1.196 1.011 -4261
N6–H14 0.982 1.014 1554